**Electron affinities of radicals, calculated (gas phase, 298.15 K, from a machine-learned potential, ±0.6 kcal/mol)**

radical: anion; electron affinity (kcal/mol)
- [NH]Cc1ccc(O)c(CO)c1: [NH-]Cc1ccc(O)c(CO)c1; 26.3
- [NH]Cc1ccc(-c2ccccc2)cc1F: [NH-]Cc1ccc(-c2ccccc2)cc1F; 26.9
- [NH]Cc1cc(-c2ccccc2)ccc1C(F)(F)F: [NH-]Cc1cc(-c2ccccc2)ccc1C(F)(F)F; 30.9
- [NH]Cc1cc(CO)ccc1Cc1ccccc1: [NH-]Cc1cc(CO)ccc1Cc1ccccc1; 31.6
- [NH]Cc1ccc(C(F)(F)F)cc1C=O: [NH-]Cc1ccc(C(F)(F)F)cc1C=O; 39.5
- NCc1cc(C[O])ccc1Cc1ccccc1: NCc1cc(C[O-])ccc1Cc1ccccc1; 51.9
- NCc1ccc([O])c(CO)c1: NCc1ccc([O-])c(CO)c1; 62.0
- NCc1ccc(C([O])=O)cc1C(F)(F)F: NCc1ccc(C(=O)[O-])cc1C(F)(F)F; 91.2